Enthalpies of isomers (computed, isolated molecules, 298.15 K)

C3H2ClFN2 (±0.3 kcal/mol)

isomer,ΔH relative to the lowest isomer listed (kcal/mol)
Fc1cc(Cl)[nH]n1,11.4
Fc1cc(Cl)n[nH]1,13.6
Fc1c[nH]c(Cl)n1,0.0

C7H9FO (±0.19 kcal/mol)

isomer,ΔH relative to the lowest isomer listed (kcal/mol)
O=C[C@@H](F)/C=C/C1CC1,0.0
O=C[C@@H](F)/C=C\C1CC1,1.3

C5H7Br2NO (±0.4 kcal/mol)

isomer,ΔH relative to the lowest isomer listed (kcal/mol)
O=C1C[C@@H](Br)CCN1Br,0.0
CC(=O)N[C@@]1(Br)C[C@H]1Br,3.0

C8H15N3O3 (±0.2 kcal/mol)

isomer,ΔH relative to the lowest isomer listed (kcal/mol)
NC(=O)[C@@H]1[C@@H](NO)CCC[C@@H]1C(N)=O,1.6
NC(=O)[C@@H]1[C@H](NO)CCC[C@H]1C(N)=O,0.8
NC(=O)[C@@H]1[C@@H](C(N)=O)CCC[C@H]1NO,0.0
NC(=O)[C@H]1[C@@H](C(N)=O)CCC[C@H]1NO,3.0

C4H9ClN2OS (±0.19 kcal/mol)

isomer,ΔH relative to the lowest isomer listed (kcal/mol)
ON[C@@H]1N[C@H](Cl)CCS1,0.0
ON[C@@H]1N[C@@H](Cl)CCS1,1.8

C7H10O3 (±0.2 kcal/mol)

isomer,ΔH relative to the lowest isomer listed (kcal/mol)
O=C1O[C@@H](O)C[C@H]1C1CC1,0.5
O=C1O[C@@H](O)C[C@@H]1C1CC1,0.0

C9H13N5 (±0.6 kcal/mol)

isomer,ΔH relative to the lowest isomer listed (kcal/mol)
C#CNNc1ccnc(N)c1N(C)C,41.3
c1cc(/N=N/C2CCCCC2)nnn1,35.9
c1cc(/N=N/[C@@H]2CCCCN2)ncn1,0.7
Cc1ccnc(/N=N/[C@@H]2CCCN2)n1,0.0
c1nnnc2c1N[C@@H]1NCCCC[C@H]21,9.3

C11H14FNO3 (±0.7 kcal/mol)

isomer,ΔH relative to the lowest isomer listed (kcal/mol)
CC(=O)N[C@@H](O)[C@H](O)Cc1ccc(F)cc1,0.0
CN(C)COC(=O)OCc1ccc(F)cc1,19.2